## Molecules in contact, calculated (isolated molecules, best geometry found, against the relaxed molecules far apart, from a machine-learned potential, ±0.4 kJ/mol)

pair,binding energy (kJ/mol)
CC1CCC1 with Cl,8.3
C=CC(=C)S with O,16.7
CN(C=O)CCl with CF,18.9